One bond to hydrogen stretched or pressed, calculated positions (Å) and forces (eV/Å, ±0.009). Atoms in the order of the SMILES, hydrogens last

molecule                      bond     relaxed length (Å)  length (Å)  force on H, away from its neighbour (eV/Å)  energy above the relaxed shape (eV)
FC(F)(F)O/C=C/C=C\C=C\C1CCC1  C12–H22  1.091               1.419       -4.303                                      0.960
NC[C@@H](O)C(=O)CCF           C8–H18   1.089               1.306       -3.954                                      0.530

FC(F)(F)O/C=C/C=C\C=C\C1CCC1

F1: at (-5.271, 4.279, -0.108); force (-0.012, 0.031, -0.013)
C2: at (-5.171, 3.088, 0.444); force (0.006, -0.014, 0.027)
F3: at (-5.525, 3.181, 1.728); force (0.002, -0.005, -0.007)
F4: at (-6.048, 2.269, -0.139); force (-0.015, -0.004, -0.005)
O5: at (-3.903, 2.666, 0.295); force (0.032, -0.032, 0.009)
C6: at (-3.621, 1.412, 0.815); force (-0.021, -0.004, 0.002)
C7: at (-2.427, 0.863, 0.591); force (-0.018, 0.014, 0.001)
C8: at (-2.077, -0.436, 1.124); force (0.034, -0.003, -0.013)
C9: at (-0.894, -1.064, 0.950); force (-0.030, 0.012, 0.002)
C10: at (0.241, -0.560, 0.205); force (-0.028, -0.021, 0.024)
C11: at (1.391, -1.242, 0.075); force (-0.102, 0.386, -0.178)
C12: at (2.579, -0.768, -0.673); force (-0.577, 3.029, -1.391)
C13: at (3.230, -1.704, -1.724); force (-0.019, 0.270, -0.143)
C14: at (4.610, -1.173, -1.282); force (-0.007, 0.035, 0.004)
C15: at (3.954, -0.742, 0.047); force (-0.041, 0.280, -0.182)
H16: at (-4.408, 0.951, 1.396); force (0.017, 0.011, -0.014)
H17: at (-1.715, 1.417, -0.005); force (0.002, -0.003, 0.003)
H18: at (-2.840, -0.938, 1.708); force (0.002, 0.004, 0.001)
H19: at (-0.769, -2.039, 1.403); force (-0.003, -0.028, 0.020)
H20: at (0.163, 0.411, -0.269); force (0.029, -0.025, -0.001)
H21: at (1.476, -2.219, 0.549); force (0.063, 0.012, -0.029)
H22: at (2.319, 0.500, -1.255); force (0.779, -3.843, 1.773)
H23: at (3.101, -2.748, -1.433); force (-0.049, 0.019, 0.048)
H24: at (2.930, -1.584, -2.762); force (0.013, -0.024, 0.026)
H25: at (4.904, -0.307, -1.873); force (-0.012, -0.012, 0.012)
H26: at (5.439, -1.874, -1.238); force (0.004, -0.028, 0.007)
H27: at (4.006, -1.540, 0.788); force (-0.062, -0.027, 0.017)
H28: at (4.264, 0.194, 0.507); force (0.010, -0.031, 0.005)

NC[C@@H](O)C(=O)CCF

N1: at (-0.449, -2.107, -0.430); force (-0.020, 0.010, 0.013)
C2: at (-0.086, -1.637, 0.901); force (-0.019, 0.009, -0.006)
C3: at (1.006, -0.590, 0.763); force (0.019, 0.006, 0.024)
O4: at (2.185, -1.205, 0.311); force (-0.016, -0.014, 0.017)
C5: at (0.608, 0.516, -0.204); force (0.030, 0.000, -0.020)
O6: at (1.372, 0.826, -1.095); force (-0.008, -0.022, -0.001)
C7: at (-0.710, 1.205, 0.001); force (0.136, 0.171, 0.083)
C8: at (-0.851, 2.423, -0.879); force (2.238, 2.427, 0.765)
F9: at (-2.078, 3.017, -0.619); force (0.294, -0.061, -0.041)
H10: at (0.365, -2.526, -0.861); force (0.017, -0.008, -0.009)
H11: at (-1.159, -2.824, -0.377); force (0.001, 0.000, 0.004)
H12: at (-0.961, -1.188, 1.373); force (0.004, -0.007, -0.007)
H13: at (0.289, -2.417, 1.569); force (0.004, -0.003, 0.001)
H14: at (1.173, -0.118, 1.741); force (-0.004, -0.005, -0.011)
H15: at (2.507, -0.650, -0.412); force (0.008, 0.017, -0.017)
H16: at (-0.820, 1.480, 1.053); force (-0.004, -0.011, -0.017)
H17: at (-1.497, 0.482, -0.226); force (-0.022, 0.017, -0.037)
H18: at (0.083, 3.303, -0.636); force (-2.796, -2.691, -0.759)
H19: at (-0.820, 2.157, -1.932); force (0.138, 0.165, 0.017)